Calculated isomers (isolated molecules, 298.15 K, ±0.011 eV)

C14H15BrCl2N4OS

isomer,relative enthalpy (eV)
CC(=O)N[C@H](C[C@@](CCl)(CBr)c1cnccn1)c1nscc1Cl,0.041
CC(=O)N[C@H](C[C@](CCl)(CBr)c1cnccn1)c1nscc1Cl,0.000

C9H14

isomer,relative enthalpy (eV)
C#CC[C@H]1C[C@H]1C(C)C,0.058
C#CC[C@H]1C[C@@H]1C(C)C,0.000